Calculated conformers (isolated molecules, atoms numbered as in the SMILES, hydrogens last, ±0.4 kJ/mol)

**C1CC[C@H]2NCC[C@H](Cc3nnns3)[C@H]2NC1**

conformer: shape | relative energy (kJ/mol)
1: C7-C8-C9-C10 69°; C8-C9-C10-N11 -101° | 0.00
2: C7-C8-C9-C10 -178°; C8-C9-C10-N11 109°; C3 on C4 equatorial; C9 on C8 axial; N16 on C15 axial | 0.21
3: C7-C8-C9-C10 179°; C8-C9-C10-N11 -61°; C3 on C4 equatorial; C9 on C8 axial; N16 on C15 axial | 0.22
4: C7-C8-C9-C10 63°; C8-C9-C10-N11 -110°; C3 on C4 equatorial; C9 on C8 axial; N16 on C15 axial | 2.23
5: C7-C8-C9-C10 -71°; C8-C9-C10-N11 -91°; C3 on C4 axial; C9 on C8 equatorial; N16 on C15 equatorial | 4.57

**C1CC[C@H]2NCC[C@@H](Cc3nnns3)[C@H]2NC1**

1: C7-C8-C9-C10 -180°; C8-C9-C10-N11 50°; C3 on C4 equatorial; C9 on C8 equatorial; N16 on C15 axial | 0.00
2: C7-C8-C9-C10 -168°; C8-C9-C10-N11 -90°; C3 on C4 equatorial; C9 on C8 equatorial; N16 on C15 axial | 2.71
3: C7-C8-C9-C10 37°; C8-C9-C10-N11 -118°; C3 on C4 equatorial; C9 on C8 equatorial; N16 on C15 axial | 3.23
4: C7-C8-C9-C10 -65°; C8-C9-C10-N11 -63°; C3 on C4 equatorial; C9 on C8 equatorial; N16 on C15 axial | 5.38
5: C7-C8-C9-C10 60°; C8-C9-C10-N11 -66°; C3 on C4 equatorial; C9 on C8 equatorial; N16 on C15 axial | 10.54

**CSC1CCN(NC(C)=O)CC1**

1: C1-S2-C3-C4 67°; C5-N6-N7-C8 119°; N6-N7-C8-C9 0°; S2 on C3 equatorial; N7 on N6 equatorial | 0.00
2: C1-S2-C3-C4 172°; C5-N6-N7-C8 -65°; N6-N7-C8-C9 -177°; S2 on C3 equatorial; N7 on N6 equatorial | 0.72
3: C1-S2-C3-C4 72°; C5-N6-N7-C8 -115°; N6-N7-C8-C9 -3°; S2 on C3 axial; N7 on N6 equatorial | 1.75
4: C1-S2-C3-C4 -63°; C5-N6-N7-C8 -65°; N6-N7-C8-C9 -176°; S2 on C3 equatorial; N7 on N6 equatorial | 3.36
5: C1-S2-C3-C4 166°; C5-N6-N7-C8 63°; N6-N7-C8-C9 179°; S2 on C3 axial; N7 on N6 equatorial | 6.99

**Cc1ccc([C@H]2C=C2N)cc1**

1: C4-C5-C6-C7 159°; C7-C8-N9-H19 24° | 0.00
2: C4-C5-C6-C7 151°; C7-C8-N9-H19 -162° | 0.67

**CO/C(Cc1ccc(OC)cc1)=N\COC(C)=O**

1: C1-O2-C3-C4 -3°; O2-C3-C4-C5 -75°; C3-C4-C5-C6 -37°; C7-C8-O9-C10 0°; C3-N13-C14-O15 163° | 0.00
2: C1-O2-C3-C4 -6°; O2-C3-C4-C5 -75°; C3-C4-C5-C6 -46°; C7-C8-O9-C10 -180°; C3-N13-C14-O15 178° | 8.69
3: C1-O2-C3-C4 -13°; O2-C3-C4-C5 -70°; C3-C4-C5-C6 -34°; C7-C8-O9-C10 0°; C3-N13-C14-O15 78° | 13.46

**O=CC1=CCC[C@H]1c1ccc(F)cc1**

1: O1-C2-C3-C4 176°; C6-C7-C8-C9 -148° | 0.00
2: O1-C2-C3-C4 -8°; C6-C7-C8-C9 68° | 8.09
3: O1-C2-C3-C4 5°; C6-C7-C8-C9 -100° | 9.34